**Conformers of CC(C)c1cc(-c2ccc(N)cc2)[nH]n1, computed (gas phase, atoms numbered as in the SMILES, hydrogens last, machine-learned potential, ±0.4 kJ/mol)**

| conformer | shape | ΔE (kJ/mol) |
| --- | --- | --- |
| 1 | C1-C2-C4-C5 61°; C5-C6-C7-C8 149°; C9-C10-N11-H26 -26° | 0.0 |
| 2 | C1-C2-C4-C5 -117°; C5-C6-C7-C8 -149°; C9-C10-N11-H26 26° | 1.5 |
| 3 | C1-C2-C4-C5 -90°; C5-C6-C7-C8 -150°; C9-C10-N11-H26 156° | 1.5 |